**Isomers (computed, gas phase, 298.15 K, machine-learned potential, ±0.011 eV)**

**C13H11FOS**

isomer	enthalpy above the lowest of these (eV)
Fc1ccc(CO/C=C\c2cccs2)cc1	0.000
Fc1ccc(CO/C=C/c2cccs2)cc1	0.063

**C10H12O3**

isomer	enthalpy above the lowest of these (eV)
C#CC/C=C\O[C@H](C=C)C(=O)OC	0.000
C#CC/C=C/O[C@H](C=C)C(=O)OC	0.024